**Reaction enthalpies from bond strengths (computed, isolated molecules, 298.15 K, bond dissociation enthalpies in kcal/mol, from a machine-learned potential, ±0.5 kcal/mol)**

CC(C)c1nc(Cl)cs1 + Cl (hydrogen chloride) → CC(C)(Cl)c1nc(Cl)cs1 + [H][H] (hydrogen)
Broken: C-H in CC(C)c1nc(Cl)cs1 82.4, Cl-H in Cl (hydrogen chloride) 103.0
Formed: C-Cl in CC(C)(Cl)c1nc(Cl)cs1 67.2, H-H in [H][H] (hydrogen) 104.1
ΔH = 185.4 - 171.3 = 14.1 kcal/mol

CC(N)c1ccc(F)cc1 + N (ammonia) → NN (hydrazine) + CCc1ccc(F)cc1
Broken: N-C in CC(N)c1ccc(F)cc1 74.7, N-H in N (ammonia) 107.2
Formed: N-N in NN (hydrazine) 65.4, C-H in CCc1ccc(F)cc1 87.5
ΔH = 181.9 - 152.9 = 29.0 kcal/mol

C=Cc1cccc(C2CC2)n1 + N (ammonia) → C=Cc1cc(N)cc(C2CC2)n1 + [H][H] (hydrogen)
Broken: C-H in C=Cc1cccc(C2CC2)n1 111.9, N-H in N (ammonia) 107.2
Formed: C-N in C=Cc1cc(N)cc(C2CC2)n1 104.1, H-H in [H][H] (hydrogen) 104.1
ΔH = 219.1 - 208.2 = 10.9 kcal/mol